Relaxed molecules, calculated positions (bohr). Atoms in the order of the SMILES, hydrogens last

O=[N+]([O-])[C@@H](Cl)CCCCl:

O1: at (4.821, -0.500, 1.974)
N2: at (2.661, -1.205, 2.291)
O3: at (1.946, -3.401, 2.407)
C4: at (0.604, 0.777, 2.406)
Cl5: at (1.378, 3.008, 4.742)
C6: at (0.354, 1.993, -0.172)
C7: at (-0.136, 0.105, -2.297)
C8: at (-2.410, -1.595, -1.915)
Cl9: at (-5.229, 0.193, -1.373)
H10: at (-1.074, -0.230, 3.007)
H11: at (-1.200, 3.336, -0.040)
H12: at (2.081, 3.046, -0.550)
H13: at (1.509, -1.119, -2.553)
H14: at (-0.367, 1.167, -4.047)
H15: at (-2.183, -2.840, -0.298)
H16: at (-2.757, -2.738, -3.582)

C#CCC1=C[C@@H]1CCl:

C1: at (3.402, -2.810, -5.106)
C2: at (2.019, -2.694, -3.303)
C3: at (0.336, -2.519, -1.121)
C4: at (-0.387, 0.116, -0.525)
C5: at (-0.324, 2.517, -0.974)
C6: at (-1.940, 1.698, 1.231)
C7: at (-1.062, 2.155, 3.890)
Cl8: at (-1.854, -0.482, 5.884)
H9: at (4.622, -2.924, -6.694)
H10: at (-1.380, -3.614, -1.464)
H11: at (1.228, -3.362, 0.537)
H12: at (0.306, 4.089, -2.091)
H13: at (-3.986, 1.681, 1.029)
H14: at (0.980, 2.356, 3.968)
H15: at (-1.958, 3.794, 4.741)

C[Si](C)(C)/C=C/[C@@H](O)Oc1ccccc1:

C1: at (4.098, -4.159, -6.620)
Si2: at (1.324, -4.354, -4.447)
C3: at (-1.495, -5.490, -6.243)
C4: at (2.022, -6.541, -1.771)
C5: at (0.623, -1.141, -3.181)
C6: at (0.679, -0.550, -0.725)
C7: at (0.107, 2.028, 0.329)
O8: at (-1.111, 3.625, -1.374)
O9: at (-1.348, 1.588, 2.526)
C10: at (-1.519, 3.502, 4.266)
C11: at (-0.808, 5.991, 3.803)
C12: at (-1.032, 7.764, 5.739)
C13: at (-1.974, 7.089, 8.091)
C14: at (-2.709, 4.597, 8.515)
C15: at (-2.484, 2.807, 6.616)
H16: at (3.726, -2.885, -8.198)
H17: at (4.543, -6.015, -7.404)
H18: at (5.771, -3.472, -5.634)
H19: at (-1.971, -4.194, -7.774)
H20: at (-1.146, -7.343, -7.074)
H21: at (-3.144, -5.646, -5.014)
H22: at (3.692, -5.946, -0.719)
H23: at (0.440, -6.647, -0.454)
H24: at (2.376, -8.444, -2.481)
H25: at (0.142, 0.375, -4.486)
H26: at (1.178, -1.938, 0.698)
H27: at (1.846, 3.009, 0.858)
H28: at (-2.574, 2.743, -1.997)
H29: at (-0.146, 6.565, 1.964)
H30: at (-0.481, 9.697, 5.377)
H31: at (-2.144, 8.480, 9.573)
H32: at (-3.452, 4.043, 10.335)
H33: at (-3.031, 0.864, 6.914)

CC(=O)O/C=C/[C@@H]1C[C@H]1Oc1ccccc1:

C1: at (7.172, 6.976, 3.109)
C2: at (6.458, 4.454, 2.048)
O3: at (7.564, 2.504, 2.376)
O4: at (4.334, 4.669, 0.613)
C5: at (3.444, 2.486, -0.515)
C6: at (1.378, 2.589, -1.941)
C7: at (0.307, 0.348, -3.186)
C8: at (-1.092, 0.613, -5.677)
C9: at (-2.518, 0.039, -3.332)
O10: at (-3.523, -2.391, -3.180)
C11: at (-3.780, -3.378, -0.802)
C12: at (-4.949, -5.735, -0.667)
C13: at (-5.291, -6.884, 1.659)
C14: at (-4.478, -5.699, 3.867)
C15: at (-3.315, -3.357, 3.711)
C16: at (-2.950, -2.175, 1.384)
H17: at (5.582, 7.776, 4.136)
H18: at (7.632, 8.261, 1.569)
H19: at (8.788, 6.759, 4.348)
H20: at (4.538, 0.806, -0.143)
H21: at (0.430, 4.387, -2.194)
H22: at (1.331, -1.403, -2.937)
H23: at (-1.271, 2.481, -6.477)
H24: at (-0.892, -0.915, -7.013)
H25: at (-3.688, 1.497, -2.492)
H26: at (-5.573, -6.622, -2.398)
H27: at (-6.199, -8.712, 1.751)
H28: at (-4.750, -6.598, 5.678)
H29: at (-2.670, -2.421, 5.408)
H30: at (-2.018, -0.363, 1.294)

CC(=O)/C=C/C(=O)OCc1ccc(N)cc1:

C1: at (5.695, -2.638, 7.576)
C2: at (6.157, 0.000, 6.612)
O3: at (8.087, 1.143, 7.108)
C4: at (4.207, 1.233, 5.018)
C5: at (2.009, 0.161, 4.392)
C6: at (0.155, 1.539, 2.799)
O7: at (0.467, 3.630, 1.951)
O8: at (-1.921, 0.132, 2.456)
C9: at (-3.858, 1.246, 0.863)
C10: at (-3.389, 0.717, -1.872)
C11: at (-4.258, -1.520, -2.960)
C12: at (-3.814, -2.058, -5.486)
C13: at (-2.480, -0.355, -6.995)
N14: at (-2.135, -0.828, -9.564)
C15: at (-1.613, 1.892, -5.916)
C16: at (-2.061, 2.416, -3.386)
H17: at (5.460, -3.945, 6.001)
H18: at (3.972, -2.704, 8.701)
H19: at (7.293, -3.216, 8.723)
H20: at (4.649, 3.120, 4.362)
H21: at (1.485, -1.717, 5.002)
H22: at (-3.930, 3.263, 1.244)
H23: at (-5.590, 0.350, 1.504)
H24: at (-5.301, -2.859, -1.817)
H25: at (-4.520, -3.796, -6.304)
H26: at (-2.160, -2.669, -10.037)
H27: at (-0.651, 0.073, -10.340)
H28: at (-0.593, 3.236, -7.073)
H29: at (-1.359, 4.149, -2.566)

C=C[C@@H](S/C=C\C)c1ccncc1:

C1: at (1.321, 1.294, -4.945)
C2: at (1.152, 1.485, -2.440)
C3: at (-0.931, 0.318, -0.928)
S4: at (0.294, -2.181, 1.135)
C5: at (1.355, -4.304, -1.178)
C6: at (3.351, -5.826, -0.897)
C7: at (5.093, -5.878, 1.323)
C8: at (-2.256, 2.203, 0.742)
C9: at (-4.804, 2.746, 0.408)
C10: at (-5.953, 4.513, 1.977)
N11: at (-4.753, 5.744, 3.820)
C12: at (-2.306, 5.209, 4.129)
C13: at (-0.985, 3.479, 2.661)
H14: at (-0.083, 0.276, -6.029)
H15: at (2.862, 2.154, -5.969)
H16: at (2.579, 2.500, -1.379)
H17: at (-2.308, -0.546, -2.197)
H18: at (0.197, -4.416, -2.863)
H19: at (3.714, -7.161, -2.406)
H20: at (4.806, -4.239, 2.531)
H21: at (4.790, -7.573, 2.458)
H22: at (7.055, -5.906, 0.698)
H23: at (-5.889, 1.812, -1.051)
H24: at (-7.936, 4.958, 1.741)
H25: at (-1.352, 6.215, 5.633)
H26: at (0.993, 3.126, 3.031)

COP(=O)(OC)OCCC(N)=O:

C1: at (5.306, -3.100, -1.669)
O2: at (3.797, -0.886, -1.216)
P3: at (0.829, -1.192, -1.211)
O4: at (-0.079, -3.450, 0.087)
O5: at (-0.053, -1.047, -4.027)
C6: at (0.555, 1.111, -5.552)
O7: at (-0.066, 1.398, -0.087)
C8: at (0.113, 1.787, 2.613)
C9: at (-2.349, 2.846, 3.579)
C10: at (-4.677, 1.159, 3.565)
N11: at (-4.353, -1.343, 3.135)
O12: at (-6.730, 2.079, 4.054)
H13: at (5.027, -3.767, -3.595)
H14: at (7.256, -2.531, -1.403)
H15: at (4.797, -4.579, -0.339)
H16: at (0.007, 0.632, -7.468)
H17: at (-0.503, 2.743, -4.896)
H18: at (2.573, 1.499, -5.471)
H19: at (0.588, 0.008, 3.537)
H20: at (1.647, 3.120, 2.928)
H21: at (-2.082, 3.421, 5.543)
H22: at (-2.846, 4.547, 2.531)
H23: at (-5.956, -2.361, 3.046)
H24: at (-2.806, -2.096, 2.307)

COCC(=O)OOC(C)=O:

C1: at (-1.947, -5.448, -1.109)
O2: at (-1.006, -4.302, -3.343)
C3: at (-1.387, -1.705, -3.384)
C4: at (0.431, -0.309, -1.650)
O5: at (2.071, -1.176, -0.379)
O6: at (-0.152, 2.215, -1.801)
O7: at (1.504, 3.656, -0.227)
C8: at (0.742, 3.495, 2.261)
C9: at (2.593, 4.951, 3.830)
O10: at (-1.062, 2.342, 2.954)
H11: at (-1.608, -7.460, -1.296)
H12: at (-3.976, -5.107, -0.925)
H13: at (-0.974, -4.741, 0.563)
H14: at (-1.063, -1.044, -5.305)
H15: at (-3.315, -1.182, -2.839)
H16: at (4.188, 3.721, 4.242)
H17: at (3.283, 6.603, 2.825)
H18: at (1.680, 5.491, 5.583)